# Calculated torsional profiles of CC(C)C(=O)C(=O)C#N (isolated molecules, the rest relaxed at each angle, atoms numbered as in the SMILES, hydrogens last, ±0.1 kcal/mol)

C2-C4-C6-O7 angle (degrees): energy (kcal/mol)
0: 0.0
30: 0.4
60: 1.9
90: 3.9
120: 3.8
150: 3.2
180: 3.4
210: 3.2
240: 3.8
270: 3.9
300: 1.9
330: 0.4